# Enthalpies of isomers (calculated, gas phase, 298.15 K, from a machine-learned potential, ±0.4 kcal/mol)

## C5H10N4O

isomer: relative enthalpy (kcal/mol)
N#C[C@H](N)C(=O)NCCN: 0.0
NCOCCc1ncn[nH]1: 9.5
CCOc1nnc(NC)[nH]1: 17.4
CC(C)(C)Nc1nnon1: 52.7
CN(C)CCc1nnon1: 67.4

## C11H21BrN2S2

C[C@H]1NC[C@]2(S)SCC[C@@H](N(C)C)[C@]12CBr: 0.0
C[C@H]1NC[C@@]2(S)SCC[C@H](N(C)C)[C@@]12CBr: 2.2
C[C@H]1NC[C@@]2(S)SCC[C@H](N(C)C)[C@]12CBr: 5.2
C[C@H]1NC[C@]2(S)SCC[C@@H](N(C)C)[C@@]12CBr: 11.0